**Computed geometry of C/N=C(/CCN)c1ccc(N)cc1, C10H15N3 (gas phase, Å, at the energy minimum)**

Rotational constants (GHz): 1.773, 0.403, 0.362

28
C10H15N3
C 1.879 -1.908 0.227
N 0.579 -1.806 0.868
C -0.198 -0.830 0.600
C -1.532 -0.740 1.300
C -1.756 -1.784 2.377
N -0.846 -1.556 3.498
C 0.071 0.254 -0.389
C 0.082 1.593 0.006
C 0.306 2.609 -0.912
C 0.501 2.314 -2.262
N 0.773 3.328 -3.180
C 0.480 0.977 -2.665
C 0.273 -0.034 -1.739
H 1.845 -2.695 -0.527
H 2.604 -2.217 0.979
H 2.221 -0.986 -0.244
H -1.628 0.256 1.739
H -2.310 -0.812 0.533
H -1.653 -2.780 1.935
H -2.777 -1.685 2.744
H -1.095 -2.157 4.272
H 0.085 -1.825 3.204
H -0.074 1.845 1.046
H 0.330 3.639 -0.581
H 0.415 4.231 -2.919
H 0.536 3.101 -4.131
H 0.632 0.732 -3.709
H 0.258 -1.064 -2.071